Conformers (computed, gas phase, atoms numbered as in the SMILES, hydrogens last, machine-learned potential, ±0.4 kJ/mol)

CCOC1(S(N)(=O)=O)CC1

conformer,shape,relative energy (kJ/mol)
1,C1-C2-O3-C4 -177°; C2-O3-C4-S5 86°; O3-C4-S5-N6 59°; C4-S5-N6-H16 -62°,0.0
2,C1-C2-O3-C4 -175°; C2-O3-C4-S5 -84°; O3-C4-S5-N6 -63°; C4-S5-N6-H16 114°,3.6
3,C1-C2-O3-C4 171°; C2-O3-C4-S5 81°; O3-C4-S5-N6 179°; C4-S5-N6-H16 -118°,15.4

Cc1cc(CCO)cc(/C=N/O)n1

conformer,shape,relative energy (kJ/mol)
1,C3-C4-C5-C6 -86°; C4-C5-C6-O7 -64°; C5-C6-O7-H22 61°; C8-C9-C10-N11 -3°; C10-N11-O12-H25 179°,0.0
2,C3-C4-C5-C6 -95°; C4-C5-C6-O7 62°; C5-C6-O7-H22 -63°; C8-C9-C10-N11 -3°; C10-N11-O12-H25 179°,1.0
3,C3-C4-C5-C6 83°; C4-C5-C6-O7 64°; C5-C6-O7-H22 -60°; C8-C9-C10-N11 1°; C10-N11-O12-H25 -180°,1.6
4,C3-C4-C5-C6 93°; C4-C5-C6-O7 -179°; C5-C6-O7-H22 -179°; C8-C9-C10-N11 2°; C10-N11-O12-H25 180°,5.1

CC(=O)N/C=C(/c1ccc(Cl)cc1)C1CC1

conformer,shape,relative energy (kJ/mol)
1,C1-C2-N4-C5 -180°; C2-N4-C5-C6 -180°; C5-C6-C7-C8 -151°; C5-C6-C14-C15 -61°,0.0
2,C1-C2-N4-C5 -179°; C2-N4-C5-C6 179°; C5-C6-C7-C8 -30°; C5-C6-C14-C15 63°,0.1
3,C1-C2-N4-C5 -179°; C2-N4-C5-C6 179°; C5-C6-C7-C8 -30°; C5-C6-C14-C15 132°,0.3
4,C1-C2-N4-C5 0°; C2-N4-C5-C6 -176°; C5-C6-C7-C8 -147°; C5-C6-C14-C15 -135°,6.2

C=C[C@H](O/C=C/C(N)=O)c1ccco1

conformer,shape,relative energy (kJ/mol)
1,C1-C2-C3-O4 -125°; C2-C3-O4-C5 167°; C3-O4-C5-C6 2°; C5-C6-C7-N8 -179°; C6-C7-N8-H21 13°,0.0
2,C1-C2-C3-O4 134°; C2-C3-O4-C5 165°; C3-O4-C5-C6 1°; C5-C6-C7-N8 -178°; C6-C7-N8-H21 171°,2.6
3,C1-C2-C3-O4 -120°; C2-C3-O4-C5 170°; C3-O4-C5-C6 178°; C5-C6-C7-N8 179°; C6-C7-N8-H21 -9°,2.7
4,C1-C2-C3-O4 -132°; C2-C3-O4-C5 78°; C3-O4-C5-C6 -2°; C5-C6-C7-N8 178°; C6-C7-N8-H21 -17°,3.1
5,C1-C2-C3-O4 1°; C2-C3-O4-C5 165°; C3-O4-C5-C6 1°; C5-C6-C7-N8 -178°; C6-C7-N8-H21 171°,3.4

C=C[C@H](O/C=C\C(N)=O)c1ccco1

conformer,shape,relative energy (kJ/mol)
1,C1-C2-C3-O4 -2°; C2-C3-O4-C5 -75°; C3-O4-C5-C6 172°; C5-C6-C7-N8 -1°; C6-C7-N8-H21 8°,0.0
2,C1-C2-C3-O4 -120°; C2-C3-O4-C5 69°; C3-O4-C5-C6 -173°; C5-C6-C7-N8 -1°; C6-C7-N8-H21 0°,0.4
3,C1-C2-C3-O4 -126°; C2-C3-O4-C5 63°; C3-O4-C5-C6 167°; C5-C6-C7-N8 0°; C6-C7-N8-H21 -173°,3.3
4,C1-C2-C3-O4 139°; C2-C3-O4-C5 -57°; C3-O4-C5-C6 -177°; C5-C6-C7-N8 -1°; C6-C7-N8-H21 176°,4.0
5,C1-C2-C3-O4 -117°; C2-C3-O4-C5 -71°; C3-O4-C5-C6 169°; C5-C6-C7-N8 -2°; C6-C7-N8-H21 177°,4.0

C=C(/C=C/c1cccs1)C(=O)O

conformer,shape,relative energy (kJ/mol)
1,C1-C2-C3-C4 -179°; C3-C4-C5-C6 -179°; C1-C2-C10-O11 -177°; C2-C10-O12-H20 -179°,0.0
2,C1-C2-C3-C4 -25°; C3-C4-C5-C6 176°; C1-C2-C10-O11 -174°; C2-C10-O12-H20 -180°,3.9
3,C1-C2-C3-C4 180°; C3-C4-C5-C6 0°; C1-C2-C10-O11 180°; C2-C10-O12-H20 180°,5.4
4,C1-C2-C3-C4 -179°; C3-C4-C5-C6 -180°; C1-C2-C10-O11 0°; C2-C10-O12-H20 180°,6.7
5,C1-C2-C3-C4 -26°; C3-C4-C5-C6 -5°; C1-C2-C10-O11 -173°; C2-C10-O12-H20 -179°,7.8